Enthalpies of isomers (computed, gas phase, 298.15 K)

C12H16F3NO5S (±4 kJ/mol)

isomer: enthalpy above the lowest of these (kJ/mol)
- CC(=O)N[C@]1(C(=O)O[C@H]2CCS[C@H]2OC(F)(F)F)CCCO1: 0.0
- O=C(OC[N+](=O)[O-])[C@H]1C[C@@H]2C[C@H](OC(F)(F)F)CC[C@H]2CS1: 233.0

C16H26N2 (±1.2 kJ/mol)

- C[C@H](c1ccccc1)[C@@H]1CCCCCC[C@@H]1NN: 0.0
- C[C@H](c1ccccc1)[C@H]1CCCCCC[C@H]1NN: 4.4
- C[C@H](c1ccccc1)[C@H]1CCCCCC[C@@H]1NN: 6.7
- C[C@H](c1ccccc1)[C@@H]1CCCCCC[C@H]1NN: 11.7